Geometry, calculated (isolated molecules, Å, at the energy minimum)

35
C12H12BFN6O2S
H 2.781 0.867 4.862
C 3.493 -2.863 1.352
C 2.338 0.478 2.803
C -3.408 1.554 -1.348
S -4.211 2.920 -0.616
H 3.899 -0.942 3.274
C 0.980 -0.013 1.038
F -6.676 3.134 -1.555
N 1.273 -2.046 -0.239
H -1.235 1.948 -3.149
H 2.819 -3.715 1.420
C 3.076 -0.720 2.608
H 3.910 -2.873 0.346
H -2.387 -0.803 -1.432
N 1.320 0.828 2.045
C 2.753 -1.588 1.600
H -0.865 -1.011 -4.697
N -5.395 1.428 -2.355
H 1.990 2.202 3.998
N -0.077 0.366 0.271
H 3.703 1.841 3.726
C -0.430 -0.431 -0.707
N -2.104 1.256 -1.086
H -0.064 -2.289 -1.778
B -1.250 0.029 -3.110
H -1.715 1.530 -0.191
C 2.722 1.405 3.916
H 4.297 -2.984 2.073
O -1.069 1.211 -3.743
C 1.654 -1.222 0.776
C -5.556 2.447 -1.607
N -4.130 0.890 -2.204
C -1.613 -0.035 -1.554
C 0.255 -1.654 -0.962
O -1.077 -1.145 -3.770
SMILES: Cc1cc(C)c2ncc([C@@H](Nc3nnc(F)s3)B(O)O)nc2n1

26
C10H14N2
C -2.839 -0.473 1.292
H -4.861 -0.265 0.595
H 2.582 -1.284 -2.521
H -2.897 0.395 -0.676
H 3.274 1.875 -0.547
C -0.273 0.761 -1.124
C -4.316 -0.640 1.458
H 3.505 0.220 -2.533
H -0.135 -1.040 2.978
H 1.793 -0.764 -0.193
C -0.758 -0.721 2.152
C 2.170 0.028 -0.837
C 1.012 0.704 -1.507
H 2.262 1.407 0.829
C -2.276 0.069 0.147
H 3.779 0.554 0.511
H -4.647 -0.112 2.350
C 2.916 1.031 0.045
H -0.969 1.280 -1.773
C -0.886 0.182 0.074
N -2.069 -0.875 2.314
C 3.102 -0.565 -1.889
H 3.941 -1.073 -1.415
H -4.551 -1.694 1.599
N -0.117 -0.216 1.101
H 1.257 1.217 -2.433
SMILES: Cc1cc(/C=C\C(C)C)ncn1

28
C10H12FN3O2
C -0.618 2.064 0.059
F -2.589 0.916 -0.483
C 2.942 0.706 -0.220
C 0.513 -2.507 -1.416
H 0.867 -3.755 0.374
C 0.100 -3.238 -0.191
H -2.485 -3.572 1.730
H -0.990 -4.283 1.959
C 0.784 1.984 0.116
O 1.306 -1.332 -1.103
H -1.922 -2.708 -0.344
C -1.374 3.247 0.449
C -1.175 -3.255 0.217
C -1.252 0.926 -0.402
N -0.763 4.283 0.879
C 1.452 0.842 -0.264
H -2.456 3.238 0.367
C 0.652 -0.232 -0.713
H 1.187 -3.095 -2.034
H 1.336 2.844 0.470
O -1.681 5.293 1.187
N -1.676 -3.973 1.290
H 3.395 1.619 0.161
H 3.237 -0.126 0.417
H -1.114 6.005 1.491
H 3.342 0.504 -1.213
N -0.668 -0.190 -0.780
H -0.350 -2.206 -2.006
SMILES: Cc1cc(/C=N/O)c(F)nc1OC/C=C/N

28
C10H12FN3O2
H 3.168 0.366 -1.687
H 2.778 1.016 -0.087
C -0.967 2.227 1.028
H 2.271 1.882 -1.522
H -1.845 2.196 0.388
H -1.495 0.526 4.713
H -0.703 3.261 1.238
H -1.637 0.493 2.223
N -1.160 -0.030 -0.367
H -1.002 1.919 5.491
N 0.144 -3.821 -3.157
C -0.572 -3.027 -2.449
C 0.009 0.593 -0.403
H 1.843 -4.090 -3.844
C 1.127 0.117 -1.113
C -1.259 -1.153 -1.036
C 2.411 0.886 -1.104
C -1.179 1.472 2.289
N -0.879 1.322 4.692
C -0.803 1.974 3.471
H -0.339 2.952 3.520
H -1.586 -3.385 -2.344
C -0.259 -1.768 -1.781
C 0.967 -1.071 -1.796
H 1.795 -1.476 -2.352
O 0.165 1.743 0.259
O 1.467 -3.387 -3.310
F -2.461 -1.737 -0.961
SMILES: Cc1cc(/C=N\O)c(F)nc1OC/C=C/N

28
C10H12FN3O2
H 1.388 0.009 -2.577
H 0.496 1.556 3.103
H 3.353 -2.078 -2.100
H 3.577 1.402 0.124
O 1.778 0.825 0.760
H -0.712 0.376 3.633
N 0.153 0.427 -0.823
N 2.138 -0.588 -2.897
H 0.907 -0.146 3.139
O -4.464 -0.334 1.390
C 2.912 -1.114 -1.881
C -2.121 0.001 -0.133
C 2.759 0.838 -0.314
H 2.355 1.398 -1.155
C 3.205 -0.524 -0.710
H -3.581 -0.389 -1.687
H 3.851 -1.055 -0.026
H 1.825 -1.260 -3.574
C 0.099 0.555 2.932
N -4.580 -0.458 0.000
C 0.514 0.544 0.448
C -1.700 0.137 1.207
H -2.422 0.026 1.997
C -1.109 0.165 -1.068
C -3.468 -0.291 -0.616
H -5.368 -0.480 1.676
C -0.385 0.407 1.523
F -1.399 0.051 -2.372
SMILES: Cc1cc(/C=N\O)c(F)nc1OC/C=C\N